# Calculated deprotonation enthalpies (isolated molecules, 298.15 K, ±1.9 kJ/mol)

## OCc1cc(S)on1

ion formed: atom | deprotonation enthalpy (kJ/mol)
OCc1cc([S-])on1: S | 1349.9
[O-]Cc1cc(S)on1: O | 1522.2

## Oc1cc(C2CC2)no1

[O-]c1cc(C2CC2)no1: O | 1381.3

## Oc1cc(Cl)no1

[O-]c1cc(Cl)no1: O | 1345.2